**Vibrations (calculated, gas phase, harmonic)**

COc1ccc2nc(C(=O)O)[nH]c2c1, C9H8N2O3

Vibrational wavenumbers, cm⁻¹: 64, 93, 109, 122, 192, 223, 258, 274, 330, 372, 380, 442, 478, 535, 546, 572, 634, 639, 645, 672, 734, 766, 782, 795, 823, 834, 865, 966, 970, 1007, 1072, 1134, 1165, 1183, 1198, 1228, 1254, 1262, 1303, 1347, 1383, 1389, 1473, 1487, 1505, 1507, 1517, 1540, 1569, 1628, 1680, 1831, 3021, 3090, 3163, 3205, 3220, 3227, 3658, 3675
Zero-point energy: 104.4 kcal/mol
Entropy at 298.15 K (vibrations below 60 cm^-1 counted as 60): 440.9 J/(mol K)
Rotational constants (GHz): 2.111, 0.348, 0.300

COc1ccc2nc(C(F)(F)F)[nH]c2c1, C9H7F3N2O

Vibrational wavenumbers, cm⁻¹: 4, 68, 95, 120, 170, 222, 243, 261, 300, 345, 349, 414, 444, 445, 487, 500, 538, 560, 598, 635, 637, 739, 749, 765, 782, 820, 835, 854, 966, 971, 984, 1073, 1128, 1148, 1183, 1197, 1203, 1220, 1234, 1254, 1286, 1302, 1361, 1385, 1469, 1481, 1494, 1507, 1518, 1543, 1597, 1632, 1681, 3019, 3087, 3160, 3205, 3219, 3225, 3674
Zero-point energy: 97.8 kcal/mol
Entropy at 298.15 K (vibrations below 60 cm^-1 counted as 60): 459.4 J/(mol K)
Rotational constants (GHz): 1.739, 0.283, 0.255

COc1ccc2nc(C(N)=O)[nH]c2c1, C9H9N3O2

Vibrational wavenumbers, cm⁻¹: 62, 85, 103, 123, 191, 224, 247, 268, 290, 328, 365, 379, 442, 476, 518, 556, 560, 596, 630, 639, 668, 683, 766, 778, 795, 823, 832, 858, 965, 968, 1007, 1073, 1103, 1132, 1164, 1183, 1208, 1243, 1254, 1302, 1324, 1376, 1388, 1472, 1486, 1495, 1506, 1517, 1537, 1570, 1620, 1629, 1679, 1759, 3019, 3086, 3160, 3202, 3216, 3225, 3596, 3654, 3744
Zero-point energy: 111.7 kcal/mol
Entropy at 298.15 K (vibrations below 60 cm^-1 counted as 60): 450.0 J/(mol K)
Rotational constants (GHz): 2.081, 0.351, 0.301